Calculated positions (Å), a relaxed molecule. Atoms in the order of the SMILES, hydrogens last

# CC(=O)O/C=C\C(=O)C[S@](C)=O

{"atoms": ["C", "C", "O", "O", "C", "C", "C", "O", "C", "S", "C", "O", "H", "H", "H", "H", "H", "H", "H", "H", "H", "H"],
 "positions": [[1.06, -0.299, 2.944], [1.286, -1.348, 1.909], [1.577, -2.495, 2.072], [1.111, -0.798, 0.649], [1.281, -1.618, -0.424], [0.927, -1.253, -1.663], [0.271, -0.005, -2.091], [-0.121, 0.113, -3.239], [0.035, 1.109, -1.099], [-1.379, 0.678, -0.023], [-2.638, 1.337, -1.115], [-1.303, 1.573, 1.158], [1.877, 0.419, 2.899], [1.032, -0.761, 3.924], [0.141, 0.244, 2.729], [1.711, -2.582, -0.197], [1.095, -1.967, -2.455], [0.861, 1.23, -0.405], [-0.182, 2.036, -1.625], [-2.496, 2.414, -1.191], [-3.603, 1.111, -0.668], [-2.544, 0.86, -2.089]]}